Calculated electron affinities of radicals (isolated molecules, 298.15 K, machine-learned potential, ±2 kJ/mol)

{"radical": "[NH]C(O)(CB(O)O)c1cccs1", "anion": "[NH-]C(O)(CB(O)O)c1cccs1", "electron_affinity_kj_per_mol": 203}
{"radical": "[NH]C(O)(CS)c1ccc(C(F)(F)F)cc1", "anion": "[NH-]C(O)(CS)c1ccc(C(F)(F)F)cc1", "electron_affinity_kj_per_mol": 213}
{"radical": "[NH]C(O)(COC(F)(F)F)c1ccco1", "anion": "[NH-]C(O)(COC(F)(F)F)c1ccco1", "electron_affinity_kj_per_mol": 216}
{"radical": "[NH]C(O)(CCCl)c1ccncc1", "anion": "[NH-]C(O)(CCCl)c1ccncc1", "electron_affinity_kj_per_mol": 218}
{"radical": "[NH]C(O)(CCl)CCO", "anion": "[NH-]C(O)(CCl)CCO", "electron_affinity_kj_per_mol": 225}
{"radical": "NC(O)([CH]C(=O)O)Cc1ccco1", "anion": "NC(O)([CH-]C(=O)O)Cc1ccco1", "electron_affinity_kj_per_mol": 237}
{"radical": "[NH]C(O)(C[N+](=O)[O-])c1ccncc1", "anion": "[NH-]C(O)(C[N+](=O)[O-])c1ccncc1", "electron_affinity_kj_per_mol": 240}
{"radical": "[NH]C(O)(CCO)c1ccc(C(F)(F)F)cc1", "anion": "[NH-]C(O)(CCO)c1ccc(C(F)(F)F)cc1", "electron_affinity_kj_per_mol": 249}
{"radical": "NC(O)([CH]C(=O)O)c1ccc(Cl)cc1", "anion": "NC(O)([CH-]C(=O)O)c1ccc(Cl)cc1", "electron_affinity_kj_per_mol": 250}
{"radical": "NC([O])(COC(F)(F)F)c1ccco1", "anion": "NC([O-])(COC(F)(F)F)c1ccco1", "electron_affinity_kj_per_mol": 279}
{"radical": "NC(O)(CCl)CC[O]", "anion": "NC(O)(CCl)CC[O-]", "electron_affinity_kj_per_mol": 286}
{"radical": "NC(O)(C[S])c1ccc(C(F)(F)F)cc1", "anion": "NC(O)(C[S-])c1ccc(C(F)(F)F)cc1", "electron_affinity_kj_per_mol": 288}
{"radical": "NC(O)(CB([O])O)c1cccs1", "anion": "NC(O)(CB([O-])O)c1cccs1", "electron_affinity_kj_per_mol": 288}
{"radical": "NC([O])(CCCl)c1ccncc1", "anion": "NC([O-])(CCCl)c1ccncc1", "electron_affinity_kj_per_mol": 293}
{"radical": "NC([O])(CCl)CCO", "anion": "NC([O-])(CCl)CCO", "electron_affinity_kj_per_mol": 293}
{"radical": "NC(O)([CH]C=O)OC(F)(F)F", "anion": "NC(O)([CH-]C=O)OC(F)(F)F", "electron_affinity_kj_per_mol": 302}
{"radical": "NC([O])(CB(O)O)c1cccs1", "anion": "NC([O-])(CB(O)O)c1cccs1", "electron_affinity_kj_per_mol": 308}
{"radical": "NC([O])(C[N+](=O)[O-])c1ccncc1", "anion": "NC([O-])(C[N+](=O)[O-])c1ccncc1", "electron_affinity_kj_per_mol": 317}
{"radical": "NC([O])(CCO)c1ccc(C(F)(F)F)cc1", "anion": "NC([O-])(CCO)c1ccc(C(F)(F)F)cc1", "electron_affinity_kj_per_mol": 330}
{"radical": "NC(O)(CC([O])=O)Cc1ccco1", "anion": "NC(O)(CC(=O)[O-])Cc1ccco1", "electron_affinity_kj_per_mol": 390}
{"radical": "NC(O)(CC([O])=O)c1ccc(Cl)cc1", "anion": "NC(O)(CC(=O)[O-])c1ccc(Cl)cc1", "electron_affinity_kj_per_mol": 404}
{"radical": "NC(O)(CC([O])=O)[N+](=O)[O-]", "anion": "NC(O)(CC(=O)[O-])[N+](=O)[O-]", "electron_affinity_kj_per_mol": 437}